Conformers, calculated (isolated molecules, atoms numbered as in the SMILES, hydrogens last, ±0.1 kcal/mol)

NCCC(O)(O)CCO:

| conformer | shape | relative energy (kcal/mol) |
| --- | --- | --- |
| 1 | H10-N1-C2-C3 169°; N1-C2-C3-C4 -65°; C2-C3-C4-O5 -61°; C3-C4-O5-H16 132°; C3-C4-O6-H17 -30°; hydrogen bond O6-H···N1 1.85 Å; hydrogen bond O9-H···O5 2.06 Å | 0.00 |
| 2 | H10-N1-C2-C3 -74°; N1-C2-C3-C4 -65°; C2-C3-C4-O5 67°; C3-C4-O5-H16 -43°; C3-C4-O6-H17 -153°; hydrogen bond O5-H···N1 1.94 Å; hydrogen bond O6-H···O9 2.08 Å | 1.34 |
| 3 | H10-N1-C2-C3 -73°; N1-C2-C3-C4 -64°; C2-C3-C4-O5 61°; C3-C4-O5-H16 -36°; C3-C4-O6-H17 160°; hydrogen bond O5-H···N1 1.88 Å | 1.43 |
| 4 | H10-N1-C2-C3 -59°; N1-C2-C3-C4 79°; C2-C3-C4-O5 -57°; C3-C4-O5-H16 165°; C3-C4-O6-H17 63°; hydrogen bond N1-H···O5 2.18 Å; hydrogen bond O5-H···O9 1.90 Å | 2.11 |
| 5 | H10-N1-C2-C3 68°; N1-C2-C3-C4 76°; C2-C3-C4-O5 66°; C3-C4-O5-H16 -68°; C3-C4-O6-H17 -164°; hydrogen bond N1-H···O6 2.19 Å; hydrogen bond O6-H···O9 1.90 Å | 2.34 |

NCCC(O)(O)OC(F)(F)F:

| conformer | shape | relative energy (kcal/mol) |
| --- | --- | --- |
| 1 | H12-N1-C2-C3 164°; N1-C2-C3-C4 -60°; C2-C3-C4-O5 -178°; C3-C4-O5-H18 -164°; C3-C4-O6-H19 -34°; hydrogen bond O6-H···N1 1.83 Å | 0.00 |
| 2 | H12-N1-C2-C3 78°; N1-C2-C3-C4 61°; C2-C3-C4-O5 -60°; C3-C4-O5-H18 35°; C3-C4-O6-H19 163°; hydrogen bond O5-H···N1 1.83 Å | 1.16 |
| 3 | H12-N1-C2-C3 74°; N1-C2-C3-C4 63°; C2-C3-C4-O5 -177°; C3-C4-O5-H18 163°; C3-C4-O6-H19 28°; hydrogen bond O6-H···N1 1.81 Å | 2.16 |
| 4 | H12-N1-C2-C3 166°; N1-C2-C3-C4 -65°; C2-C3-C4-O5 60°; C3-C4-O5-H18 -31°; C3-C4-O6-H19 167°; hydrogen bond O5-H···N1 1.83 Å | 2.39 |
| 5 | H12-N1-C2-C3 -75°; N1-C2-C3-C4 -64°; C2-C3-C4-O5 60°; C3-C4-O5-H18 -32°; C3-C4-O6-H19 166°; hydrogen bond O5-H···N1 1.82 Å | 2.67 |

NCCC(O)(O)c1ccc(F)cc1:

| conformer | shape | relative energy (kcal/mol) |
| --- | --- | --- |
| 1 | H14-N1-C2-C3 -74°; N1-C2-C3-C4 -64°; C2-C3-C4-O5 -58°; C3-C4-O5-H20 174°; C3-C4-O6-H21 -38°; hydrogen bond O6-H···N1 1.88 Å | 0.00 |
| 2 | H14-N1-C2-C3 -73°; N1-C2-C3-C4 -71°; C2-C3-C4-O5 52°; C3-C4-O5-H20 -11°; C3-C4-O6-H21 -174°; hydrogen bond O5-H···N1 1.87 Å | 2.32 |
| 3 | H14-N1-C2-C3 172°; N1-C2-C3-C4 37°; C2-C3-C4-O5 -88°; C3-C4-O5-H20 175°; C3-C4-O6-H21 -56°; hydrogen bond O6-H···N1 1.94 Å | 2.91 |
| 4 | H14-N1-C2-C3 169°; N1-C2-C3-C4 69°; C2-C3-C4-O5 180°; C3-C4-O5-H20 180°; C3-C4-O6-H21 -45° | 4.07 |
| 5 | H14-N1-C2-C3 179°; N1-C2-C3-C4 -78°; C2-C3-C4-O5 59°; C3-C4-O5-H20 177°; C3-C4-O6-H21 -53°; hydrogen bond N1-H···O5 2.20 Å | 5.05 |

NCCC(O)(O)c1ccc(N)cc1:

| conformer | shape | relative energy (kcal/mol) |
| --- | --- | --- |
| 1 | H14-N1-C2-C3 -74°; N1-C2-C3-C4 -64°; C2-C3-C4-O5 62°; C3-C4-O5-H20 -38°; C3-C4-O6-H21 177°; hydrogen bond O5-H···N1 1.89 Å | 0.00 |
| 2 | H14-N1-C2-C3 -149°; N1-C2-C3-C4 -44°; C2-C3-C4-O5 74°; C3-C4-O5-H20 -41°; C3-C4-O6-H21 -177°; hydrogen bond O5-H···N1 1.93 Å | 1.48 |
| 3 | H14-N1-C2-C3 -73°; N1-C2-C3-C4 -72°; C2-C3-C4-O5 171°; C3-C4-O5-H20 -177°; C3-C4-O6-H21 -12°; hydrogen bond O6-H···N1 1.87 Å | 2.16 |
| 4 | H14-N1-C2-C3 -72°; N1-C2-C3-C4 -70°; C2-C3-C4-O5 172°; C3-C4-O5-H20 -176°; C3-C4-O6-H21 -17°; hydrogen bond O6-H···N1 1.87 Å | 2.29 |
| 5 | H14-N1-C2-C3 170°; N1-C2-C3-C4 37°; C2-C3-C4-O5 33°; C3-C4-O5-H20 -56°; C3-C4-O6-H21 178°; hydrogen bond O5-H···N1 1.95 Å | 2.89 |